Tautomers (calculated, isolated molecules, 298.15 K, from a machine-learned potential, ±1.5 kJ/mol)

tautomer A: tautomer B, ΔH (A to B) (kJ/mol), ΔG (A to B) (kJ/mol)
C=CC(O)=CCO: C=CC(=O)CCO, -34, -35
FC1Cc2nc[nH]c21: FC1Cc2[nH]cnc21, 2, 2
O=C1C=NCC(=O)C1: Oc1cncc(O)c1, -59, -54
O=C1C=NCC(O)=C1: Oc1cncc(O)c1, -55, -52
O=C1C=NC=C(O)C1: Oc1cncc(O)c1, -79, -74
O=C1C=C(O)C=NC1: Oc1cncc(O)c1, -59, -54
C=C(O)OCC(C)=CO: CC(=O)OCC(C)C=O, -136, -135
C=C(O)OCC(C)C=O: CC(=O)OCC(C)C=O, -109, -109
CC(=O)OCC(C)=CO: CC(=O)OCC(C)C=O, -29, -26